Geometry of CC(=O)N[C@@H]1CCCCC[C@H]1NC(=O)NC1CCCCC1, C16H29N3O2, calculated (gas phase, Å, at the energy minimum)

Rotational constants (GHz): 0.602, 0.163, 0.144

50
CC(=O)N[C@@H]1CCCCC[C@H]1NC(=O)NC1CCCCC1
C -3.2631 -0.5476 0.3780
C -0.5117 1.9031 2.3340
H 0.0977 0.4489 -1.2101
N -0.3127 1.3956 0.9827
C 1.3554 3.6095 2.2925
H -1.0136 -4.1963 -1.1569
H 0.9732 -2.5940 -4.0362
H -0.7920 4.1125 0.5656
N 0.6462 -0.0586 -0.5294
C 0.4107 -4.2363 -2.7513
C -2.2503 -0.8141 -0.7058
C -0.3213 -2.1800 -1.3746
H 0.1228 5.0350 3.3236
O 0.4971 -0.6054 1.6946
H 0.6318 -3.9472 -0.6205
C 0.9492 -1.4245 -0.9221
H 2.7762 -3.4184 -1.7372
H 1.9673 -4.0158 -4.1987
H -0.4434 -4.3621 -3.4193
H 1.7151 -0.7603 -2.8070
H -0.2550 2.0663 0.2363
H 0.6010 2.5892 4.0292
C 2.0503 -1.3912 -1.9768
H 0.8140 -5.2360 -2.5782
H -2.4376 2.7075 1.7975
H -0.9103 1.0703 2.9122
C 1.4642 -3.3855 -3.4641
C -0.0805 -3.6917 -1.4095
H 2.2724 3.9283 2.7892
H 1.5127 1.5433 2.9484
H -1.7135 5.0953 1.6734
N -1.4374 -1.8796 -0.4946
C 2.4994 -2.7356 -2.5459
C -0.9712 4.2973 1.6300
C 0.7982 2.3656 2.9765
H -1.4263 -2.2797 0.4289
H 1.6308 3.3666 1.2616
H -2.9034 0.2936 0.9700
H -1.7946 3.2838 3.3306
H 3.4112 -2.5565 -3.1173
H -0.6247 -1.8153 -2.3580
H 0.7316 5.6190 1.7838
C -1.5277 3.0417 2.2991
O -2.1659 -0.1054 -1.7013
H 2.9011 -0.8809 -1.5238
H -3.4154 -1.4023 1.0332
H -4.2038 -0.2639 -0.0851
C 0.2932 0.1850 0.7828
H 1.3218 -1.9130 -0.0204
C 0.3309 4.7401 2.2905